Conformers, calculated (gas phase, atoms numbered as in the SMILES, hydrogens last, ±0.4 kJ/mol)

C[C@@H](c1ccc2ocnc2n1)[C@H]1C[C@H](CNc2cccnc2)CS1

conformer,shape,ΔE (kJ/mol)
1,C1-C2-C3-C4 35°; C1-C2-C12-C13 180°; C13-C14-C15-N16 63°; C14-C15-N16-C17 165°; C15-N16-C17-C18 -162°,0.0
2,C1-C2-C3-C4 42°; C1-C2-C12-C13 -180°; C13-C14-C15-N16 177°; C14-C15-N16-C17 -175°; C15-N16-C17-C18 164°,9.6
3,C1-C2-C3-C4 -122°; C1-C2-C12-C13 60°; C13-C14-C15-N16 -61°; C14-C15-N16-C17 -174°; C15-N16-C17-C18 165°,10.2
4,C1-C2-C3-C4 -124°; C1-C2-C12-C13 60°; C13-C14-C15-N16 -61°; C14-C15-N16-C17 -172°; C15-N16-C17-C18 -17°,10.4
5,C1-C2-C3-C4 42°; C1-C2-C12-C13 178°; C13-C14-C15-N16 60°; C14-C15-N16-C17 178°; C15-N16-C17-C18 18°,14.2

C[S@@](=O)C(=O)CCC(=O)C(N)=O

conformer,shape,ΔE (kJ/mol)
1,C1-S2-C4-O5 68°; S2-C4-C6-C7 161°; C4-C6-C7-C8 -65°; C6-C7-C8-O9 -1°; C7-C8-C10-N11 -178°,0.0
2,C1-S2-C4-O5 56°; S2-C4-C6-C7 -172°; C4-C6-C7-C8 68°; C6-C7-C8-O9 7°; C7-C8-C10-N11 178°,4.0
3,C1-S2-C4-O5 53°; S2-C4-C6-C7 95°; C4-C6-C7-C8 -70°; C6-C7-C8-O9 106°; C7-C8-C10-N11 178°,5.2
4,C1-S2-C4-O5 69°; S2-C4-C6-C7 177°; C4-C6-C7-C8 -41°; C6-C7-C8-O9 146°; C7-C8-C10-N11 178°,6.3

CC(=O)[C@@H]1C[C@@H](C(C)C)[C@@H]2OCC[C@@]2(C[C@@H]2CCCCCO2)C1

conformer,shape,ΔE (kJ/mol)
1,C1-C2-C4-C5 -150°; C5-C6-C7-C8 76°; C13-C14-C15-C16 56°; C14-C15-C16-C17 -161°; C2 on C4 axial; C7 on C6 equatorial; O11 on C10 equatorial; C13 on C14 equatorial; C15 on C14 axial,0.0
2,C1-C2-C4-C5 -179°; C5-C6-C7-C8 -165°; C13-C14-C15-C16 -58°; C14-C15-C16-C17 -169°; C2 on C4 axial; C7 on C6 equatorial; O11 on C10 equatorial; C13 on C14 equatorial; C15 on C14 axial,2.8
3,C1-C2-C4-C5 -158°; C5-C6-C7-C8 -63°; C13-C14-C15-C16 89°; C14-C15-C16-C17 -55°; C2 on C4 axial; C7 on C6 equatorial; O11 on C10 equatorial; C13 on C14 equatorial; C15 on C14 axial,10.7
4,C1-C2-C4-C5 -175°; C5-C6-C7-C8 55°; C13-C14-C15-C16 -61°; C14-C15-C16-C17 -174°,18.0
5,C1-C2-C4-C5 78°; C5-C6-C7-C8 -170°; C13-C14-C15-C16 46°; C14-C15-C16-C17 173°,19.8

CC(=O)[C@@H]1C[C@@H](C(C)C)[C@@H]2OCC[C@]2(C[C@@H]2CCCCCO2)C1

conformer,shape,ΔE (kJ/mol)
1,C1-C2-C4-C5 -177°; C5-C6-C7-C8 -74°; C13-C14-C15-C16 -81°; C14-C15-C16-C17 175°,0.0
2,C1-C2-C4-C5 -151°; C5-C6-C7-C8 -56°; C13-C14-C15-C16 167°; C14-C15-C16-C17 -174°,2.3
3,C1-C2-C4-C5 75°; C5-C6-C7-C8 -68°; C13-C14-C15-C16 -79°; C14-C15-C16-C17 177°; C2 on C4 equatorial; C7 on C6 axial; O11 on C10 axial; C13 on C14 equatorial; C15 on C14 axial,4.0
4,C1-C2-C4-C5 -44°; C5-C6-C7-C8 -74°; C13-C14-C15-C16 61°; C14-C15-C16-C17 -158°,6.9
5,C1-C2-C4-C5 65°; C5-C6-C7-C8 -58°; C13-C14-C15-C16 -85°; C14-C15-C16-C17 174°,7.0

CC(=O)[C@@H]1C[C@@H](C(C)C)[C@@H]2OCC[C@]2(C[C@H]2CCCCCO2)C1

conformer,shape,ΔE (kJ/mol)
1,C1-C2-C4-C5 -177°; C5-C6-C7-C8 -67°; C13-C14-C15-C16 -65°; C14-C15-C16-C17 155°; C2 on C4 equatorial; C7 on C6 axial; O11 on C10 axial; C13 on C14 equatorial; C15 on C14 axial,0.0
2,C1-C2-C4-C5 78°; C5-C6-C7-C8 -40°; C13-C14-C15-C16 78°; C14-C15-C16-C17 176°; C2 on C4 equatorial; C7 on C6 axial; O11 on C10 axial; C13 on C14 equatorial; C15 on C14 axial,4.6
3,C1-C2-C4-C5 -53°; C5-C6-C7-C8 -49°; C13-C14-C15-C16 -167°; C14-C15-C16-C17 -179°,9.4
4,C1-C2-C4-C5 78°; C5-C6-C7-C8 81°; C13-C14-C15-C16 63°; C14-C15-C16-C17 170°,14.7
5,C1-C2-C4-C5 -151°; C5-C6-C7-C8 70°; C13-C14-C15-C16 63°; C14-C15-C16-C17 167°,20.6

CCO[C@@]1(Cl)c2cccc(C(C)(C)C)c2CC[C@@H]1SC

conformer,shape,ΔE (kJ/mol)
1,C1-C2-O3-C4 171°; C2-O3-C4-Cl5 -74°; C9-C10-C11-C12 4°; C17-C18-S19-C20 -68°,0.0
2,C1-C2-O3-C4 -165°; C2-O3-C4-Cl5 64°; C9-C10-C11-C12 9°; C17-C18-S19-C20 85°,2.2
3,C1-C2-O3-C4 -164°; C2-O3-C4-Cl5 64°; C9-C10-C11-C12 9°; C17-C18-S19-C20 -35°,3.7
4,C1-C2-O3-C4 167°; C2-O3-C4-Cl5 -176°; C9-C10-C11-C12 128°; C17-C18-S19-C20 -177°,7.1
5,C1-C2-O3-C4 164°; C2-O3-C4-Cl5 177°; C9-C10-C11-C12 -108°; C17-C18-S19-C20 -38°,7.9